Calculated reaction thermochemistry (isolated molecules, 298.15 K, ±1.8 to 4 kJ/mol):

reaction	reaction enthalpy (kJ/mol)	ΔG (kJ/mol)
CN(C)CC(N)CC(=O)O + methane (C) = CC(N)CC(=O)O + trimethylamine (CN(C)C)	22.4	13.0
CN(C)CC(N)CC(=O)O + methanol (CO) = COC(=O)CC(N)CN(C)C + water (O)	-12.6	-11.1
CN(C)CC(N)CC(=O)O + chlorine (ClCl) = CN(C)CC(N)C(Cl)C(=O)O + hydrogen chloride (Cl)	-105.0	-102.7
CN(C)CC(N)CC(=O)O + methylamine (CN) = CNC(=O)CC(N)CN(C)C + water (O)	-26.4	-23.1
CN(C)C(Cc1ccco1)N=O + methane (C) = 2-ethylfuran (CCc1ccco1) + CN(C)CN=O	20.2	10.9
CN(C)C(Cc1ccco1)N=O + methane (C) = CC(N=O)N(C)C + 2-methylfuran (Cc1ccco1)	6.2	-4.0
CN(C)C(Cc1ccco1)N=O + chlorine (ClCl) = CN(C)C(Cc1cc(Cl)co1)N=O + hydrogen chloride (Cl)	-109.3	-106.6
CN(C)C(Cc1ccco1)N=O + nitric acid (O[N+](=O)[O-]) = CN(C)C(Cc1ccc([N+](=O)[O-])o1)N=O + water (O)	-108.1	-100.7
O=C(F)C1CC1 + chlorine (ClCl) = O=C(F)C1(Cl)CC1 + hydrogen chloride (Cl)	-99.2	-95.9
O=C(F)C1CC1 + hydrogen ([H][H]) = CCCC(=O)F	-146.2	-113.7
O=C(F)C1CC1 + methane (C) = methylcyclopropane (CC1CC1) + O=CF	52.7	45.5
O=C(F)C1CC1 + chlorine (ClCl) = O=C(F)C1CC1Cl + hydrogen chloride (Cl)	-109.5	-107.8
CC(=O)CN=CC(N)=O + methane (C) = CC=NCC(C)=O + formamide (NC=O)	30.0	19.2
CC(=O)CN=CC(N)=O + water (O) = CC(=O)CN=CC(=O)O + ammonia (N)	19.0	20.6
CC(=O)CN=CC(N)=O + methanol (CO) = COC(C)(O)CN=CC(N)=O	-43.3	13.9
CC(=O)CN=CC(N)=O + methylamine (CN) = CN=C(C)CN=CC(N)=O + water (O)	-5.1	-1.4
C[Si](C)(C)C=CC(=O)CCc1ccccc1 + hydrogen ([H][H]) = C[Si](C)(C)C=CC(O)CCc1ccccc1	-55.8	-16.6
C[Si](C)(C)C=CC(=O)CCc1ccccc1 + nitric acid (O[N+](=O)[O-]) = C[Si](C)(C)C=CC(=O)CCc1ccccc1[N+](=O)[O-] + water (O)	-121.5	-110.9
C[Si](C)(C)C=CC(=O)CCc1ccccc1 + 1,3-butadiene (C=CC=C) = C[Si](C)(C)C1CC=CCC1C(=O)CCc1ccccc1	-148.8	-83.0
C[Si](C)(C)C=CC(=O)CCc1ccccc1 + hydrogen chloride (Cl) = C[Si](C)(C)CC(Cl)C(=O)CCc1ccccc1	-59.8	-8.8